**Car of single atoms of H and O, H22O4, computed**

Start (Å):
H -3.41 0.05 0.03
H -2.35 0.06 0.12
H -1.38 -0.06 0.02
H -0.38 0.05 0.10
H 0.52 0.01 -0.03
H 1.48 0.07 -0.00
H 2.61 0.01 0.05
H 3.45 0.19 0.03
H 3.57 1.23 -0.03
H 2.56 1.36 -0.07
H 1.66 1.47 0.03
H 1.17 2.41 -0.00
H 0.46 2.74 -0.11
H -0.60 2.76 -0.01
H -1.44 2.52 0.00
H -2.10 1.66 -0.00
H -2.81 1.37 0.00
H -3.39 1.07 -0.12
O -1.11 -0.99 -0.05
O -3.03 -0.95 0.10
O -2.57 -1.93 0.01
O -1.70 -1.90 0.01
H 3.03 -1.08 0.15
H 1.11 -1.03 0.07
H 1.58 -2.02 -0.05
H 2.64 -1.88 0.05

Relaxed: H2O4 and 10 H2
Energy released: 4994 kJ/mol, ±2%

Heated to 2200 K, 1.5 ps at each temperature: 2 HO2 and 10 H2 (hydrogen)

**Fish of single atoms of Ca and F, Ca5F10**

Start (Å):
Ca 6.45 0.01 -0.02
F 4.39 1.06 -0.07
Ca 2.24 2.01 -0.03
F 0.28 3.07 0.12
F -1.43 2.01 -0.05
Ca -3.13 0.57 -0.12
F -4.78 -0.90 0.06
F -6.37 -2.34 0.01
Ca -6.40 0.06 -0.09
F -6.44 2.21 -0.08
Ca -4.89 0.95 -0.09
F -1.39 -1.97 -0.04
F 0.37 -3.07 0.04
F 2.38 -2.03 -0.01
F 4.56 -1.01 0.02

Relaxed: Ca5F10
Energy released: 1042 kcal/mol, ±2%

**Spider of single atoms of H and O, H18O20**

Start (Å):
O 0.95 -0.01 0.01
O -0.26 0.93 -0.03
H -0.72 0.38 0.02
O -0.78 -0.29 0.04
H -0.25 -0.85 -0.07
O 0.54 -0.75 0.02
H 1.59 0.72 0.45
O 2.25 0.99 0.81
H 2.91 1.20 0.04
O 3.40 1.49 -0.62
H 0.65 1.65 0.46
O 0.95 2.49 0.84
H 1.28 2.88 0.16
O 1.38 3.47 -0.63
H -0.72 1.65 0.41
O -1.02 2.35 0.91
H -1.18 2.91 0.01
O -1.53 3.40 -0.63
H -1.69 0.61 0.43
O -2.42 0.90 0.74
H -2.88 1.22 0.02
O -3.45 1.35 -0.53
H -1.61 -0.79 0.44
O -2.29 -0.93 0.74
H -2.85 -1.20 0.02
O -3.45 -1.52 -0.62
H -0.63 -1.73 0.38
O -0.98 -2.47 0.73
H -1.19 -2.90 0.08
O -1.45 -3.54 -0.64
H 0.64 -1.61 0.55
O 0.87 -2.29 0.68
H 1.15 -2.84 0.05
O 1.51 -3.41 -0.57
H 1.66 -0.61 0.47
O 2.48 -0.94 0.79
H 2.92 -1.13 -0.02
O 3.44 -1.41 -0.64

Relaxed: 2 HO3, 7 H2O (water), HO2, HO and 4 O
Energy released: 139.3 eV, ±2%

Heated to 2200 K, 1.5 ps at each temperature: H2O2, 7 H2O (water), 2 HO2, 3 O2 (oxygen) and O

**Spring of single atoms of Si, Si25**

Start (Å):
Si (3.31, -0.01, 0.08); Si (2.74, 2.10, 0.41); Si (1.03, 3.18, 0.95); Si (-1.20, 3.03, 1.36); Si (-2.81, 1.85, 1.69); Si (-3.42, -0.22, 2.19); Si (-2.45, -2.22, 2.67); Si (-0.67, -3.30, 3.19); Si (1.50, -2.95, 3.59); Si (2.99, -1.50, 4.09); Si (3.25, 0.50, 4.44); Si (2.34, 2.45, 4.93); Si (0.29, 3.27, 5.41); Si (-1.72, 2.92, 5.81); Si (-3.13, 1.33, 6.42); Si (-3.29, -0.84, 6.64); Si (-2.03, -2.60, 7.23); Si (-0.00, -3.41, 7.78); Si (1.88, -2.81, 8.15); Si (3.23, -1.02, 8.60); Si (3.14, 1.14, 9.15); Si (1.89, 2.81, 9.44); Si (-0.15, 3.30, 9.91); Si (-2.11, 2.52, 10.55); Si (-3.21, 0.79, 10.80)

Relaxed: Si25
Energy released: 3066 kJ/mol, ±2%

**Stick-man of single atoms of C, Cl and Mg, C7Cl4Mg7**

Start (Å):
Mg 2.20 -0.03 -0.05
C 1.15 2.01 0.09
Mg -1.24 1.76 -0.09
Mg -2.06 0.01 0.05
C 1.11 -1.97 -0.10
Cl 0.03 -4.46 0.05
C 0.06 -6.55 -0.01
Mg -0.04 -8.75 0.10
Cl -5.09 -1.97 0.01
C -3.11 -2.98 -0.01
C 2.94 -3.75 -0.02
Mg 5.15 -3.28 -0.03
C -3.60 -14.39 -0.04
Mg -2.52 -12.64 -0.01
Cl -1.60 -11.19 0.01
C 1.62 -11.12 0.14
Mg 2.61 -12.71 0.04
Cl 3.66 -14.36 0.06

Relaxed: C7Cl4Mg7
Energy released: 767 kcal/mol, ±2%

Relaxed positions (Å):
Mg (1.63, -0.53, 0.04); C (1.51, 1.54, 0.05); Mg (-0.54, 1.71, 0.12); Mg (-1.76, -1.01, 0.15); C (0.02, -2.29, 0.09); Cl (-1.39, -6.06, -0.04); C (0.41, -6.66, -0.02); Mg (0.39, -8.73, -0.07); Cl (-5.25, -1.94, 0.24); C (-3.57, -1.92, 0.20); C (1.23, -2.64, 0.05); Mg (0.63, -4.63, 0.02); C (2.13, -11.59, -0.04); Mg (-0.12, -11.90, -0.18); Cl (-1.59, -10.10, -0.21); C (1.64, -10.45, -0.04); Mg (2.42, -13.63, -0.08); Cl (3.48, -15.53, -0.07)

**Table of single atoms of Ca and F, Ca11F10**

Start (Å):
Ca -2.35 -3.01 -0.01
F -0.18 -2.87 -0.06
Ca 1.96 -2.90 0.01
F 4.04 -2.99 -0.00
Ca 4.44 -1.31 -0.02
F 4.47 0.83 0.09
Ca 4.47 3.00 0.07
F 2.28 3.01 -0.03
Ca 0.20 2.95 0.08
F -1.92 3.00 0.05
Ca -4.13 2.99 0.01
F -4.53 1.24 -0.07
Ca -4.41 -0.83 0.08
F -4.46 -2.97 -2.21
Ca -4.48 -3.05 -4.44
F -4.40 2.96 -2.27
Ca -4.57 3.04 -4.34
F 4.49 -3.01 -2.20
Ca 4.45 -2.94 -4.47
F 4.50 2.92 -2.36
Ca 4.57 3.05 -4.47

Relaxed: Ca11F10
Energy released: 292 kcal/mol, ±2%

Heated to 2200 K, 1.5 ps at each temperature: Ca10F9 and CaF